**Calculated conformers of C#C/C=C\C(=O)CC1CC1 (isolated molecules, atoms numbered as in the SMILES, hydrogens last, machine-learned potential, ±0.4 kJ/mol)**

conformer	shape	relative energy (kJ/mol)
1	C3-C4-C5-O6 177°; C4-C5-C7-C8 -176°; C5-C7-C8-C9 158°	0.00
2	C3-C4-C5-O6 -172°; C4-C5-C7-C8 74°; C5-C7-C8-C9 145°	0.28